# Enthalpies of homolysis, computed (isolated molecules, 298.15 K, some bonds left out, ±2 kJ/mol)

## CC(C)CNC(=O)CC(N)=O

bond	radicals formed	enthalpy of homolysis (kJ/mol)
C-C	methyl radical, [CH3] + C[CH]CNC(=O)CC(N)=O	373
C-C	isopropyl radical, C[CH]C + [CH2]NC(=O)CC(N)=O	344
C-N	[CH2]C(C)C + [NH]C(=O)CC(N)=O	416
C-N	CC(C)C[NH] + NC(=O)C[C]=O	418
C-C	CC(C)CN[C]=O + [CH2]C(N)=O	364
C-C	[CH2]C(=O)NCC(C)C + N[C]=O	361
C-N	CC(C)CNC(=O)C[C]=O + amino radical, [NH2]	424
C-H	[CH2]C(C)CNC(=O)CC(N)=O + hydrogen atom, [H]	426
C-H	C[C](C)CNC(=O)CC(N)=O + hydrogen atom, [H]	409
C-H	CC(C)[CH]NC(=O)CC(N)=O + hydrogen atom, [H]	392
N-H	CC(C)C[N]C(=O)CC(N)=O + hydrogen atom, [H]	456
C-H	CC(C)CNC(=O)[CH]C(N)=O + hydrogen atom, [H]	389
N-H	CC(C)CNC(=O)CC([NH])=O + hydrogen atom, [H]	478

## O=C(O)CCC(=NO)c1cccs1

bond	radicals formed	enthalpy of homolysis (kJ/mol)
C-O	O=[C]CCC(=NO)c1cccs1 + hydroxyl radical, [OH]	457
C-C	O=[C]O + [CH2]CC(=NO)c1cccs1	392
C-C	[CH2]C(=O)O + [CH2]C(=NO)c1cccs1	314
C-C	[CH2]CC(=O)O + ON=[C]c1cccs1	401
N-O	[N]=C(CCC(=O)O)c1cccs1 + hydroxyl radical, [OH]	265
C-C	O=C(O)CC[C]=NO + [c]1cccs1	487
O-H	[O]C(=O)CCC(=NO)c1cccs1 + hydrogen atom, [H]	460
C-H	O=C(O)[CH]CC(=NO)c1cccs1 + hydrogen atom, [H]	391
C-H	O=C(O)C[CH]C(=NO)c1cccs1 + hydrogen atom, [H]	376
O-H	[O]N=C(CCC(=O)O)c1cccs1 + hydrogen atom, [H]	352
C-H	O=C(O)CCC(=NO)c1[c]ccs1 + hydrogen atom, [H]	481
C-H	O=C(O)CCC(=NO)c1c[c]cs1 + hydrogen atom, [H]	484
C-H	O=C(O)CCC(=NO)c1cc[c]s1 + hydrogen atom, [H]	491

## C#CCC=NCC(F)(F)F

bond	radicals formed	enthalpy of homolysis (kJ/mol)
C-C	[C]#C + [CH2]C=NCC(F)(F)F	473
C-C	C#C[CH2] + [CH]=NCC(F)(F)F	332
C-N	C#CCC=[N] + [CH2]C(F)(F)F	321
C-C	C#CCC=N[CH2] + F[C](F)F	367
C-F	C#CCC=NC[C](F)F + fluorine atom, [F]	534
C-H	[C]#CCC=NCC(F)(F)F + hydrogen atom, [H]	559
C-H	C#C[CH]C=NCC(F)(F)F + hydrogen atom, [H]	347
C-H	C#CC[C]=NCC(F)(F)F + hydrogen atom, [H]	416
C-H	C#CCC=N[CH]C(F)(F)F + hydrogen atom, [H]	380

## NCc1ncccc1O

bond	radicals formed	enthalpy of homolysis (kJ/mol)
C-N	amino radical, [NH2] + [CH2]c1ncccc1O	334
C-C	[CH2]N + Oc1[c]nccc1	404
C-O	NCc1[c]cccn1 + hydroxyl radical, [OH]	488
N-H	[NH]Cc1ncccc1O + hydrogen atom, [H]	423
C-H	N[CH]c1ncccc1O + hydrogen atom, [H]	342
C-H	NCc1n[c]ccc1O + hydrogen atom, [H]	454
C-H	NCc1nc[c]cc1O + hydrogen atom, [H]	472
C-H	NCc1ncc[c]c1O + hydrogen atom, [H]	477
O-H	NCc1ncccc1[O] + hydrogen atom, [H]	386

## CSC(N)C(=O)OCF

bond	radicals formed	enthalpy of homolysis (kJ/mol)
C-S	methyl radical, [CH3] + NC([S])C(=O)OCF	317
C-S	C[S] + N[CH]C(=O)OCF	223
C-N	CS[CH]C(=O)OCF + amino radical, [NH2]	306
C-C	CS[CH]N + O=[C]OCF	349
C-O	CSC(N)[C]=O + [O]CF	397
C-F	[CH2]OC(=O)C(N)SC + fluorine atom, [F]	481
C-H	[CH2]SC(N)C(=O)OCF + hydrogen atom, [H]	397
C-H	CS[C](N)C(=O)OCF + hydrogen atom, [H]	331
N-H	CSC([NH])C(=O)OCF + hydrogen atom, [H]	426
C-H	CSC(N)C(=O)O[CH]F + hydrogen atom, [H]	427

## CCc1csc(C(C)=O)n1

bond	radicals formed	enthalpy of homolysis (kJ/mol)
C-C	methyl radical, [CH3] + [CH2]c1csc(C(C)=O)n1	332
C-C	ethyl radical, [CH2]C + CC(=O)c1n[c]cs1	444
C-C	CCc1cs[c]n1 + acetyl radical, C[C]=O	411
C-C	CCc1csc([C]=O)n1 + methyl radical, [CH3]	371
C-H	[CH2]Cc1csc(C(C)=O)n1 + hydrogen atom, [H]	427
C-H	C[CH]c1csc(C(C)=O)n1 + hydrogen atom, [H]	370
C-H	CCc1[c]sc(C(C)=O)n1 + hydrogen atom, [H]	494
C-H	[CH2]C(=O)c1nc(CC)cs1 + hydrogen atom, [H]	401

## CC(C=[N+]=[N-])CCF

bond	radicals formed	enthalpy of homolysis (kJ/mol)
C-C	methyl radical, [CH3] + [N-]=[N+]=C[CH]CCF	265
C-C	C[CH]CCF + [CH]=[N+]=[N-]	355
C-C	C[CH]C=[N+]=[N-] + [CH2]CF	266
C-C	[CH2]C(C)C=[N+]=[N-] + [CH2]F	388
C-F	[CH2]CC(C)C=[N+]=[N-] + fluorine atom, [F]	474
C-H	[CH2]C(C=[N+]=[N-])CCF + hydrogen atom, [H]	426
C-H	C[C](C=[N+]=[N-])CCF + hydrogen atom, [H]	298
C-H	CC([C]=[N+]=[N-])CCF + hydrogen atom, [H]	397
C-H	CC([CH]CF)C=[N+]=[N-] + hydrogen atom, [H]	420
C-H	CC(C=[N+]=[N-])C[CH]F + hydrogen atom, [H]	418

## OCCC1=CC(c2cccs2)C1

bond	radicals formed	enthalpy of homolysis (kJ/mol)
C-O	hydroxyl radical, [OH] + [CH2]CC1=CC(c2cccs2)C1	398
C-C	[CH2]O + [CH2]C1=CC(c2cccs2)C1	305
C-C	[CH2]CO + [C]1=CC(c2cccs2)C1	442
C-C	OCCC1=C[CH]C1 + [c]1cccs1	421
O-H	[O]CCC1=CC(c2cccs2)C1 + hydrogen atom, [H]	443
C-H	O[CH]CC1=CC(c2cccs2)C1 + hydrogen atom, [H]	398
C-H	OC[CH]C1=CC(c2cccs2)C1 + hydrogen atom, [H]	365
C-H	OCCC1=[C]C(c2cccs2)C1 + hydrogen atom, [H]	468
C-H	OCCC1=C[C](c2cccs2)C1 + hydrogen atom, [H]	335
C-H	OCCC1=CC(c2[c]ccs2)C1 + hydrogen atom, [H]	482
C-H	OCCC1=CC(c2c[c]cs2)C1 + hydrogen atom, [H]	479
C-H	OCCC1=CC(c2cc[c]s2)C1 + hydrogen atom, [H]	489
C-H	OCCC1=CC(c2cccs2)[CH]1 + hydrogen atom, [H]	381